Computed reaction enthalpies from bond strengths (gas phase, 298.15 K, bond dissociation enthalpies in kJ/mol, ±2 kJ/mol):

CC(=O)C(C)=CC1CCC1 + BrBr (bromine) → BrC1CCC1 (bromocyclobutane) + CC(=O)C(C)=CBr; broken C-C in CC(=O)C(C)=CC1CCC1 425, Br-Br in BrBr (bromine) 192; formed C-Br in BrC1CCC1 (bromocyclobutane) 306, C-Br in CC(=O)C(C)=CBr 336; ΔH 617 - 642 = -25 kJ/mol

CC(=O)C=C(C)C1CC1 + O (water) → OC1CC1 (hydroxycyclopropane) + CC=CC(C)=O; broken C-C in CC(=O)C=C(C)C1CC1 445, O-H in O (water) 496; formed C-O in OC1CC1 (hydroxycyclopropane) 430, C-H in CC=CC(C)=O 450; ΔH 941 - 880 = 61 kJ/mol